Geometry, calculated (isolated molecules, Å, at the energy minimum):

19
C5H9NO4
H -0.25 0.67 -1.78
C -0.66 0.29 0.32
H -0.32 -1.64 1.22
H 1.13 -0.95 0.53
N 1.26 1.54 -0.64
H -0.72 2.12 -0.83
H -1.00 0.37 2.45
O 1.52 2.60 -0.10
C -0.15 -1.90 -0.86
O -0.91 -1.66 -1.76
C 0.06 -1.06 0.37
O 0.61 -3.01 -0.83
H 0.42 -3.50 -1.64
H 0.47 1.19 1.94
H -1.71 0.10 0.08
C -0.17 1.18 -0.82
O 2.09 0.72 -1.00
H -1.10 1.94 1.65
C -0.57 0.99 1.67

Structure: C[C@H](CC(=O)O)C[N+](=O)[O-]